# Proton affinities (computed, gas phase, 298.15 K, from a machine-learned potential, ±0.02 eV)

## CC(=O)CCC(=O)C(=O)CC(C)=O

ion formed	atom	proton affinity (eV)
CC(=O)CCC(=[OH+])C(=O)CC(C)=O	O	9.353
CC(=O)CC(=O)C(=O)CCC(C)=[OH+]	O	9.266
CC(=O)CCC(=O)C(=O)CC(C)=[OH+]	O	9.212
CC(=O)CCC(=O)C(=[OH+])CC(C)=O	O	9.188

## CC(=O)NC1CCCC1S

ion formed	atom	proton affinity (eV)
CC(=[OH+])NC1CCCC1S	O	9.481

## CP(C)C(N)C(=O)NCC1CCC1

ion formed	atom	proton affinity (eV)
C[PH+](C)C(N)C(=O)NCC1CCC1	P	10.057
CP(C)C(N)C(=[OH+])NCC1CCC1	O	9.814
CP(C)C([NH3+])C(=O)NCC1CCC1	N	9.785